# Calculated electron affinities of radicals (isolated molecules, 298.15 K, machine-learned potential, ±0.02 eV)

| radical | anion | electron affinity (eV) |
| --- | --- | --- |
| C=Cc1ccc([NH])s1 | C=Cc1ccc([NH-])s1 | 1.706 |
| COC1NC1([NH])F | COC1NC1([NH-])F | 1.760 |
| COC1[N]C1(N)F | COC1[N-]C1(N)F | 2.216 |
| N#C[CH]C=O | N#C[CH-]C=O | 2.995 |
| [C]#CCC1C=C(CF)C1 | [C-]#CCC1C=C(CF)C1 | 3.041 |
| [O]C(F)C=CC(=O)C=O | O=CC(=O)C=CC([O-])F | 3.618 |
| FC(F)C1=CN=N[N]1 | FC(F)c1cnn[n-]1 | 3.913 |